## Computed dissociation curves (isolated molecules, molecules kept rigid in the shapes that they have in contact, zero with the same shapes far apart, from a machine-learned potential, ±0.4 kJ/mol)

### C1CO1 (ethylene oxide) and CSSC (dimethyl disulfide), C···S

{"distance_angstrom": 3.42, "interaction_energy_kj_per_mol": -8.3}
{"distance_angstrom": 3.62, "interaction_energy_kj_per_mol": -15.6}
{"distance_angstrom": 3.82, "interaction_energy_kj_per_mol": -17.3}
{"distance_angstrom": 4.02, "interaction_energy_kj_per_mol": -16.4}
{"distance_angstrom": 4.22, "interaction_energy_kj_per_mol": -14.4}
{"distance_angstrom": 4.52, "interaction_energy_kj_per_mol": -11.1}
{"distance_angstrom": 4.82, "interaction_energy_kj_per_mol": -8.3}
{"distance_angstrom": 5.32, "interaction_energy_kj_per_mol": -5.1}
{"distance_angstrom": 5.82, "interaction_energy_kj_per_mol": -3.2}
{"distance_angstrom": 6.82, "interaction_energy_kj_per_mol": -1.5}
{"distance_angstrom": 7.82, "interaction_energy_kj_per_mol": -0.8}
{"distance_angstrom": 9.82, "interaction_energy_kj_per_mol": -0.3}

### [SiH3][C@@H]1CS1 and N#Cc1ccccc1 (benzonitrile), S···H

{"distance_angstrom": 2.48, "interaction_energy_kj_per_mol": -13.6}
{"distance_angstrom": 2.68, "interaction_energy_kj_per_mol": -20.9}
{"distance_angstrom": 2.88, "interaction_energy_kj_per_mol": -22.6}
{"distance_angstrom": 3.08, "interaction_energy_kj_per_mol": -21.6}
{"distance_angstrom": 3.28, "interaction_energy_kj_per_mol": -19.3}
{"distance_angstrom": 3.58, "interaction_energy_kj_per_mol": -15.4}
{"distance_angstrom": 3.88, "interaction_energy_kj_per_mol": -11.9}
{"distance_angstrom": 4.38, "interaction_energy_kj_per_mol": -7.6}
{"distance_angstrom": 4.88, "interaction_energy_kj_per_mol": -4.9}
{"distance_angstrom": 5.88, "interaction_energy_kj_per_mol": -2.2}
{"distance_angstrom": 6.88, "interaction_energy_kj_per_mol": -1.2}
{"distance_angstrom": 8.88, "interaction_energy_kj_per_mol": -0.5}

### CC#N (acetonitrile) and CSSC (dimethyl disulfide), C···S

{"distance_angstrom": 3.19, "interaction_energy_kj_per_mol": -10.4}
{"distance_angstrom": 3.39, "interaction_energy_kj_per_mol": -17.4}
{"distance_angstrom": 3.59, "interaction_energy_kj_per_mol": -19.0}
{"distance_angstrom": 3.79, "interaction_energy_kj_per_mol": -18.0}
{"distance_angstrom": 3.99, "interaction_energy_kj_per_mol": -16.0}
{"distance_angstrom": 4.29, "interaction_energy_kj_per_mol": -12.8}
{"distance_angstrom": 4.59, "interaction_energy_kj_per_mol": -9.9}
{"distance_angstrom": 5.09, "interaction_energy_kj_per_mol": -6.5}
{"distance_angstrom": 5.59, "interaction_energy_kj_per_mol": -4.4}
{"distance_angstrom": 6.59, "interaction_energy_kj_per_mol": -2.3}
{"distance_angstrom": 7.59, "interaction_energy_kj_per_mol": -1.4}
{"distance_angstrom": 9.59, "interaction_energy_kj_per_mol": -0.6}

### F (hydrogen fluoride) and C1CCOC1 (tetrahydrofuran), H···O

{"distance_angstrom": 1.22, "interaction_energy_kj_per_mol": -2.3}
{"distance_angstrom": 1.42, "interaction_energy_kj_per_mol": -42.2}
{"distance_angstrom": 1.62, "interaction_energy_kj_per_mol": -50.1}
{"distance_angstrom": 1.82, "interaction_energy_kj_per_mol": -46.3}
{"distance_angstrom": 2.02, "interaction_energy_kj_per_mol": -39.0}
{"distance_angstrom": 2.32, "interaction_energy_kj_per_mol": -28.2}
{"distance_angstrom": 2.62, "interaction_energy_kj_per_mol": -20.0}
{"distance_angstrom": 3.12, "interaction_energy_kj_per_mol": -11.4}
{"distance_angstrom": 3.62, "interaction_energy_kj_per_mol": -7.0}
{"distance_angstrom": 4.62, "interaction_energy_kj_per_mol": -3.1}
{"distance_angstrom": 5.62, "interaction_energy_kj_per_mol": -1.6}
{"distance_angstrom": 7.62, "interaction_energy_kj_per_mol": -0.6}

### CC(N)=O (acetamide) and CC(C)(C)C (neopentane), N···C

{"distance_angstrom": 3.30, "interaction_energy_kj_per_mol": -7.6}
{"distance_angstrom": 3.50, "interaction_energy_kj_per_mol": -11.8}
{"distance_angstrom": 3.70, "interaction_energy_kj_per_mol": -12.7}
{"distance_angstrom": 3.90, "interaction_energy_kj_per_mol": -12.2}
{"distance_angstrom": 4.10, "interaction_energy_kj_per_mol": -10.9}
{"distance_angstrom": 4.40, "interaction_energy_kj_per_mol": -8.7}
{"distance_angstrom": 4.70, "interaction_energy_kj_per_mol": -6.6}
{"distance_angstrom": 5.20, "interaction_energy_kj_per_mol": -4.1}
{"distance_angstrom": 5.70, "interaction_energy_kj_per_mol": -2.5}
{"distance_angstrom": 6.70, "interaction_energy_kj_per_mol": -1.0}
{"distance_angstrom": 7.70, "interaction_energy_kj_per_mol": -0.4}
{"distance_angstrom": 9.70, "interaction_energy_kj_per_mol": -0.1}

### CO/C=C/N and c1ccoc1 (furan), C···C

{"distance_angstrom": 3.08, "interaction_energy_kj_per_mol": -6.1}
{"distance_angstrom": 3.28, "interaction_energy_kj_per_mol": -13.6}
{"distance_angstrom": 3.48, "interaction_energy_kj_per_mol": -15.2}
{"distance_angstrom": 3.68, "interaction_energy_kj_per_mol": -14.3}
{"distance_angstrom": 3.88, "interaction_energy_kj_per_mol": -12.4}
{"distance_angstrom": 4.18, "interaction_energy_kj_per_mol": -9.4}
{"distance_angstrom": 4.48, "interaction_energy_kj_per_mol": -6.9}
{"distance_angstrom": 4.98, "interaction_energy_kj_per_mol": -4.1}
{"distance_angstrom": 5.48, "interaction_energy_kj_per_mol": -2.5}
{"distance_angstrom": 6.48, "interaction_energy_kj_per_mol": -1.1}
{"distance_angstrom": 7.48, "interaction_energy_kj_per_mol": -0.6}
{"distance_angstrom": 9.48, "interaction_energy_kj_per_mol": -0.2}